**Tautomeric equilibria, calculated (isolated molecules, 298.15 K, from a machine-learned potential, ±0.6 kcal/mol)**

| tautomer A | tautomer B | ΔH (A to B) (kcal/mol) | ΔG (A to B) (kcal/mol) | B at equilibrium (%) |
| --- | --- | --- | --- | --- |
| CCC1CC(=O)N(CN)C1 | CCC1C=C(O)N(CN)C1 | 25.5 | 26.6 | <1 |
| CC(=O)Oc1cccc(OCC(N)=O)c1 | C=C(O)Oc1cccc(OCC(=N)O)c1 | 36.9 | 37.3 | <1 |
| CC(=O)Oc1cccc(OCC(N)=O)c1 | CC(=O)Oc1cccc(OC=C(N)O)c1 | 24.3 | 24.1 | <1 |
| CC(=O)Oc1cccc(OCC(N)=O)c1 | C=C(O)Oc1cccc(OC=C(N)O)c1 | 49.4 | 49.7 | <1 |
| CC(=O)Oc1cccc(OCC(N)=O)c1 | C=C(O)Oc1cccc(OCC(N)=O)c1 | 24.8 | 24.8 | <1 |
| C=C(C)C1C(=O)OCC1CC(C)=O | C=C(C)C1C(=O)OCC1C=C(C)O | 10.9 | 11.4 | <1 |
| C=C(C)C1C(=O)OCC1CC(C)=O | C=C(O)CC1COC(=O)C1C(=C)C | 11.8 | 12.7 | <1 |
| C=C(C)C1C(=O)OCC1CC(C)=O | C=C(C)C1=C(O)OCC1C=C(C)O | 30.5 | 30.9 | <1 |
| C=C(C)C1C(=O)OCC1CC(C)=O | C=C(O)CC1COC(O)=C1C(=C)C | 30.3 | 31.2 | <1 |